## Conformers of C=C/C=C(\C)Cc1ccccc1, calculated (gas phase, atoms numbered as in the SMILES, hydrogens last, ±0.1 kcal/mol)

| conformer | shape | relative energy (kcal/mol) |
| --- | --- | --- |
| 1 | C1-C2-C3-C4 179°; C3-C4-C6-C7 -117°; C4-C6-C7-C8 -113° | 0.00 |
| 2 | C1-C2-C3-C4 -180°; C3-C4-C6-C7 0°; C4-C6-C7-C8 89° | 0.35 |
| 3 | C1-C2-C3-C4 -40°; C3-C4-C6-C7 -118°; C4-C6-C7-C8 -112° | 2.97 |
| 4 | C1-C2-C3-C4 41°; C3-C4-C6-C7 -114°; C4-C6-C7-C8 -112° | 3.16 |